# Enthalpies of isomers of C16H20N2O4S2, computed (gas phase, 298.15 K, from a machine-learned potential, ±4 kJ/mol)

| isomer | ΔH relative to the lowest isomer listed (kJ/mol) |
| --- | --- |
| CSc1cscc1OC(=O)[C@]12CCC[C@@]1(/C=N/O)CC[C@H]2/C=N/O | 312 |
| NS(=O)(=O)[C@](C=O)(CC[C@@H]1CCOC1)c1cc(S)cc2c[nH]cc12 | 112 |
| C[C@H](Cn1nc(SCS)cc1C(=O)O)c1ccc(CCO)c(O)c1 | 0 |
| C#Cc1ccc(S(=O)(=O)[C@]23CCNCCC[C@H]2C3)c(S(N)(=O)=O)c1 | 335 |